Car of single atoms of F and Li, Li15F11, calculated

Start (Å):
F -6.17 0.05 0.03
F -4.32 0.08 -0.01
F -2.63 0.01 0.00
Li -0.74 0.00 0.03
Li 1.09 0.12 0.03
F 2.98 -0.05 -0.09
F 4.77 -0.03 0.03
Li 6.17 0.35 -0.04
Li 6.21 2.23 -0.20
F 4.68 2.42 -0.02
Li 3.01 2.76 -0.03
Li 2.12 4.31 -0.03
F 0.77 4.97 0.07
F -1.07 4.96 -0.03
Li -2.70 4.48 -0.03
Li -3.61 2.89 -0.07
Li -4.96 2.52 0.03
Li -6.11 1.86 0.13
Li -1.89 -1.83 0.02
F -5.48 -1.88 0.02
Li -4.66 -3.38 -0.02
Li -2.81 -3.34 0.01
F 5.33 -1.84 -0.06
F 2.05 -1.80 -0.14
Li 2.90 -3.31 -0.02
Li 4.64 -3.19 0.04

Relaxed: Li15F11
Energy released: 5267 kJ/mol, ±2%

Relaxed positions (Å):
F -4.94 -2.00 -0.10
F -4.34 1.48 0.07
F -2.66 -0.60 0.17
Li -0.81 -0.52 0.14
Li 2.27 -0.24 -0.16
F 2.33 1.62 -0.05
F 4.66 3.01 -0.13
Li 4.22 1.30 -0.11
Li 4.97 4.69 -0.21
F 3.40 5.39 -0.17
Li 2.84 3.42 -0.07
Li 1.69 5.62 -0.01
F 1.12 4.02 0.11
F -0.80 1.30 0.26
Li 0.60 2.31 0.14
Li -2.56 1.25 0.27
Li -4.78 3.14 -0.05
Li -4.49 -0.30 -0.03
Li -3.04 -2.41 0.06
F -3.51 -4.26 0.14
Li -5.11 -3.70 -0.03
Li -1.83 -4.72 0.08
F 4.04 -0.44 -0.22
F 0.82 -1.20 -0.11
Li 0.47 -2.92 -0.15
Li 5.03 -1.86 -0.18

Heated to 2200 K, 1.5 ps at each temperature: Li13F11 and Li2

Cube of single atoms of C and N, C9N10

Start (Å):
N (0.05, 0.12, -0.02); C (1.52, 0.11, -0.06); N (2.97, -0.06, 0.01); C (3.15, 1.32, 0.04); N (3.23, 2.79, -0.00); C (1.93, 3.14, -0.12); N (0.47, 3.25, 0.04); C (-0.05, 2.07, -0.04); N (0.04, 0.04, 2.29); C (2.10, -0.02, 3.20); N (3.32, 0.49, 3.31); C (3.16, 2.08, 3.17); N (2.83, 3.27, 3.19); C (1.41, 3.14, 3.28); N (0.16, 3.12, 3.13); C (-0.04, 1.46, 3.35); N (3.22, -0.01, 1.62); C (3.24, 3.20, 1.62); N (0.01, 3.23, 1.68)

Relaxed: C4N5, C2N4 and C3N
Energy released: 3372 kJ/mol, ±2%

Heated to 2200 K, 1.5 ps at each temperature: C5N4, C2N4 and C2N2